Electron affinities of radicals, computed (isolated molecules, 298.15 K, from a machine-learned potential, ±1.9 kJ/mol)

radical,anion,electron affinity (kJ/mol)
[O]CC1C=C1C(F)(F)F,[O-]CC1C=C1C(F)(F)F,209.8
O=C([CH]CO)OCCl,O=C([CH-]CO)OCCl,235.9
[O]CCC(=O)OCCl,O=C(CC[O-])OCCl,251.0
O=C([S])CO,O=C([S-])CO,323.5
O=C(S)[CH]O,O=C(S)[CH-]O,168.2
[O]C(=O)CC(=O)NCF,O=C([O-])CC(=O)NCF,415.9
O=C(O)[CH]C(=O)NCF,O=C(O)[CH-]C(=O)NCF,300.0
O=C(O)CC(=O)[N]CF,O=C(O)CC(=O)[N-]CF,388.2
[NH]CNC(=O)OCS,[NH-]CNC(=O)OCS,152.7
NC[N]C(=O)OCS,NC[N-]C(=O)OCS,300.7
NCNC(=O)OC[S],NCNC(=O)OC[S-],246.1
C=CC1=N[N]N=C1,C=Cc1cn[n-]n1,314.8
C=COCC=C[O],C=COCC=C[O-],220.3
N#C[C](N)C(=O)NCS,N#C[C-](N)C(=O)NCS,199.8
N#CC(N)C(=O)[N]CS,N#CC(N)C(=O)[N-]CS,360.3
N#CC(N)C(=O)NC[S],N#CC(N)C(=O)NC[S-],271.0